Tautomeric equilibria (calculated, gas phase, 298.15 K, ±1.5 kJ/mol)

tautomer A: tautomer B | ΔH (A to B) (kJ/mol) | ΔG (A to B) (kJ/mol)
Nc1cc(C2CC2)no1: N=c1cc(C2CC2)[nH]o1 | 69.4 | 69.9
Nc1cc(C2CC2)no1: N=C1CC(C2CC2)=NO1 | 35.3 | 34.9
Nc1cc(C2CC2)on1: N=c1cc(C2CC2)o[nH]1 | 78.2 | 78.7
Nc1cc(C=O)no1: N=c1cc(C=O)[nH]o1 | 75.3 | 76.2
Nc1cc(C=O)no1: N=C1CC(C=O)=NO1 | 40.0 | 39.9
Nc1cc(CO)no1: N=C1CC(CO)=NO1 | 36.4 | 37.4
Nc1cc(CO)no1: N=c1cc(CO)[nH]o1 | 78.8 | 80.8
Nc1cc(Cl)on1: N=c1cc(Cl)o[nH]1 | 80.8 | 81.2
Nc1cc(F)no1: N=C1CC(F)=NO1 | 38.5 | 38.4
Nc1cc(F)no1: N=c1cc(F)[nH]o1 | 75.1 | 75.9
Nc1cc(N)on1: N=c1cc(N)[nH]o1 | 72.9 | 74.0
Nc1cc(N)on1: N=C1CC(=N)ON1 | 76.0 | 76.1
Nc1cc(N)on1: N=c1cc(N)o[nH]1 | 72.7 | 73.3
Nc1cc(N)on1: N=C1CC(N)=NO1 | 28.3 | 28.3
Nc1cc(S)no1: Nc1cc(=S)[nH]o1 | 30.6 | 32.6
Nc1cc(S)no1: N=C1CC(S)=NO1 | 34.8 | 35.1
Nc1cc(S)no1: N=C1CC(=S)NO1 | 54.1 | 54.5
Nc1cc(S)no1: N=c1cc(S)[nH]o1 | 78.6 | 79.3
O=C(O)c1cc(O)no1: O=C(O)c1cc(=O)[nH]o1 | 24.5 | 24.0
O=Cc1cc(O)no1: O=Cc1cc(=O)[nH]o1 | 26.9 | 26.3
O=[N+]([O-])c1cc(O)on1: O=c1cc([N+](=O)[O-])[nH]o1 | 2.7 | 3.7
O=[N+]([O-])c1cc(O)on1: O=C1CC([N+](=O)[O-])=NO1 | -12.9 | -13.5
O=[N+]([O-])c1cc(S)no1: O=[N+]([O-])c1cc(=S)[nH]o1 | 46.9 | 48.0